Binding of pairs of molecules, computed (isolated molecules, best geometry found, against the relaxed molecules far apart, machine-learned potential, ±0.4 kJ/mol)

pair: energy gained on contact (kJ/mol); closest contact
CSC=O with formaldehyde, C=O: 19.0; H···O 2.39 Å
Sc1ccon1 with furan, c1ccoc1: 18.5; H···O 2.20 Å
water, O with OC=O: 43.2; O···H 1.78 Å
O=C(Cl)C1CC1 with phenol, Oc1ccccc1: 20.2; H···O 2.70 Å

12
CSC=O and C=O, energy gained on contact 19.0 kJ/mol
C 1.2583 -0.4965 -2.2227
S 0.5276 1.0799 -1.7594
C -0.1087 0.6380 -0.1952
O -0.0112 -0.4583 0.3063
H 0.4835 -1.2486 -2.3329
H 1.9675 -0.8093 -1.4629
H 1.7659 -0.3385 -3.1696
H -0.6184 1.4739 0.3043
C -1.3117 0.0275 2.6322
O -1.6068 1.1855 2.4590
H -0.3697 -0.2627 3.1167
H -1.9762 -0.7910 2.3242

18
Sc1ccon1 and c1ccoc1, energy gained on contact 18.5 kJ/mol
S -1.7392 1.5340 -1.1847
C -0.1155 1.5678 -1.8180
C 0.3430 2.4091 -2.8725
C 1.6455 2.0697 -2.9895
O 1.9751 1.1187 -2.1070
N 0.8390 0.7987 -1.3546
H -1.4977 0.5707 -0.2832
H -0.2148 3.1338 -3.4350
H 2.4382 2.4079 -3.6327
C -0.7104 -2.2613 3.0143
C 0.5506 -2.0541 2.3641
C 0.3041 -1.2516 1.3023
O -1.0239 -0.9425 1.2423
C -1.6220 -1.5675 2.2941
H -0.9081 -2.8445 3.8955
H 1.5083 -2.4488 2.6510
H 0.9095 -0.8185 0.5264
H -2.6818 -1.4215 2.3871

8
O and OC=O, energy gained on contact 43.2 kJ/mol
O 0.3603 -0.9004 1.4183
H -0.4582 -0.4097 1.2566
H 0.0978 -1.7934 1.6430
O 0.8677 0.2128 -1.0076
C -0.2754 0.8793 -1.0271
O -1.1307 0.8377 -0.1746
H 0.8964 -0.3161 -0.1797
H -0.3579 1.4898 -1.9290